Distorted molecules, computed positions (Å), relaxed positions (Å), forces (kcal/mol/Å, ±0.2) and work on the way back, half of force times distance (kcal/mol). Atoms in the order of the SMILES, hydrogens last

CC(=O)NC[C@H](C#N)C(C)C:

atom x y z x0 y0 z0 Fx Fy Fz work
C1 -0.232 -2.048 3.505 -0.174 -2.090 3.456 84.3 -70.8 -74.9 5.8
C2 0.362 -1.130 2.427 0.362 -1.130 2.427 -14.0 3.9 15.3 0.0
O3 0.778 -0.022 2.719 0.778 -0.022 2.719 3.4 1.7 -2.3 0.0
N4 0.385 -1.584 1.144 0.385 -1.584 1.144 -0.6 -4.5 4.1 0.0
C5 0.821 -0.717 0.074 0.821 -0.717 0.074 0.8 -0.1 0.4 0.0
C6 -0.240 0.328 -0.298 -0.240 0.328 -0.298 -0.3 0.1 -0.2 0.0
C7 -1.432 -0.359 -0.810 -1.432 -0.359 -0.810 0.3 0.1 0.3 0.0
N8 -2.346 -0.936 -1.223 -2.346 -0.936 -1.223 -0.1 -0.1 -0.1 0.0
C9 0.270 1.382 -1.296 0.270 1.382 -1.296 0.0 0.4 0.4 0.0
C10 0.685 0.774 -2.630 0.685 0.774 -2.630 0.4 -0.7 0.3 0.0
C11 -0.776 2.470 -1.499 -0.776 2.470 -1.499 0.5 0.3 0.0 0.0
H12 0.648 -2.405 4.096 0.648 -2.405 4.096 -18.5 9.7 -4.2 0.0
H13 -0.639 -2.970 3.015 -0.639 -2.970 3.015 0.0 19.0 14.1 0.0
H14 -0.898 -1.568 4.076 -0.898 -1.568 4.076 -55.3 40.4 47.2 0.0
H15 -0.092 -2.438 0.919 -0.092 -2.438 0.919 -0.2 0.4 0.1 0.0
H16 1.073 -1.334 -0.786 1.073 -1.334 -0.786 0.0 0.1 0.3 0.0
H17 1.712 -0.188 0.406 1.712 -0.188 0.406 0.1 0.1 -0.1 0.0
H18 -0.524 0.836 0.625 -0.524 0.836 0.625 0.1 0.0 0.0 0.0
H19 1.149 1.829 -0.822 1.149 1.829 -0.822 -0.2 -0.1 -0.1 0.0
H20 1.504 0.063 -2.522 1.504 0.063 -2.522 -0.4 0.1 -0.2 0.0
H21 1.017 1.557 -3.309 1.017 1.557 -3.309 0.1 0.3 -0.2 0.0
H22 -0.157 0.261 -3.096 -0.157 0.261 -3.096 0.0 0.0 -0.1 0.0
H23 -0.387 3.258 -2.144 -0.387 3.258 -2.144 -0.1 -0.3 0.1 0.0
H24 -1.669 2.060 -1.971 -1.669 2.060 -1.971 -0.3 -0.1 -0.2 0.0
H25 -1.069 2.921 -0.551 -1.069 2.921 -0.551 0.0 0.0 0.1 0.0

Sum of the work: 5.8 kcal/mol. Energy above the relaxed shape: 5.4 kcal/mol

O/N=C/C=C/Cc1ccccc1:

atom x y z x0 y0 z0 Fx Fy Fz work
O1 -3.860 -1.883 2.715 -3.779 -1.870 2.742 88.9 -62.3 -38.2 2.7
N2 -2.841 -1.105 2.037 -2.892 -1.078 2.003 -60.7 28.7 25.8 1.5
C3 -1.905 -1.817 1.628 -1.901 -1.782 1.598 45.2 30.9 -45.9 1.3
C4 -0.828 -1.114 0.777 -0.859 -1.157 0.810 -58.5 -27.7 53.6 2.4
C5 0.220 -1.789 0.400 0.197 -1.848 0.362 36.8 -87.1 -20.5 2.5
C6 1.348 -1.263 -0.428 1.323 -1.289 -0.460 -7.0 -45.8 -21.3 1.0
C7 1.191 0.109 -0.825 1.200 0.178 -0.764 50.5 73.5 92.3 5.6
C8 0.514 0.513 -1.911 0.525 0.612 -1.903 -15.6 112.9 -32.1 5.4
C9 0.348 1.943 -2.200 0.374 1.969 -2.166 43.6 -64.7 86.2 1.2
C10 0.883 2.829 -1.227 0.899 2.912 -1.288 -138.3 147.5 -238.3 12.3
C11 1.577 2.478 -0.268 1.574 2.488 -0.148 144.0 -43.7 269.2 15.7
C12 1.736 1.122 0.109 1.721 1.131 0.110 0.2 -46.1 -17.3 -0.2
H13 -4.460 -1.270 2.976 -4.463 -1.242 2.986 -58.9 69.4 24.7 1.2
H14 -1.939 -2.849 1.818 -1.842 -2.840 1.844 10.6 -33.2 0.5 0.4
H15 -0.951 -0.075 0.566 -0.971 -0.102 0.598 -3.6 11.1 1.9 -0.1
H16 0.281 -2.976 0.519 0.266 -2.905 0.600 -6.0 62.4 4.9 2.5
H17 2.295 -1.470 0.071 2.264 -1.479 0.065 0.7 1.2 -3.2 0.0
H18 1.320 -1.798 -1.397 1.384 -1.854 -1.394 7.3 -11.3 13.3 0.6
H19 0.046 -0.100 -2.593 0.113 -0.119 -2.586 -15.6 -41.2 -28.5 -0.2
H20 -0.133 2.268 -3.048 -0.150 2.290 -3.055 -24.8 15.2 -37.9 0.5
H21 0.719 4.053 -1.516 0.786 3.966 -1.493 11.8 -80.8 24.0 4.2
H22 1.985 3.242 0.587 1.986 3.215 0.538 -21.8 -37.2 -56.9 1.9
H23 2.281 0.728 1.097 2.244 0.804 1.001 -28.8 28.1 -56.4 4.3

Sum of the work: 66.5 kcal/mol. Energy above the relaxed shape: 68.0 kcal/mol